## Proton affinities of CCSc1nonc1O, calculated (isolated molecules, 298.15 K, ±0.5 kcal/mol)

ion formed	atom	proton affinity (kcal/mol)
CCSc1[nH+]onc1O	N	197.7
CCSc1no[nH+]c1O	N	195.4
CC[SH+]c1nonc1O	S	184.0
CCSc1nonc1[OH2+]	O	155.2